Tautomers, calculated (isolated molecules, 298.15 K, ±1.5 kJ/mol)

tautomer A	tautomer B	ΔH (A to B) (kJ/mol)	ΔG (A to B) (kJ/mol)
CCc1nc(=NN)s[nH]1	CCc1nsc(NN)n1	-55	-52
CCc1nsc(=NN)[nH]1	CCc1nsc(NN)n1	-28	-24
CC=C1NSC(=NN)N1	CCc1nsc(NN)n1	-118	-116
CC=C1N=C(NN)SN1	CCc1nsc(NN)n1	-109	-108
CC=C1N=C(O)SN1	CCc1nsc(O)n1	-110	-109
CC=C1NSC(=O)N1	CCc1nsc(O)n1	-65	-62
CCc1nsc(=O)[nH]1	CCc1nsc(O)n1	31	32
CCc1nc(=O)s[nH]1	CCc1nsc(O)n1	-10	-6
CCn1ccc(=S)[nH]1	CCn1ccc(S)n1	-53	-57